## Calculated conformers (gas phase, atoms numbered as in the SMILES, hydrogens last, ±0.4 kJ/mol)

### O/N=C\c1ccncn1

| conformer | shape | energy above the lowest (kJ/mol) |
| --- | --- | --- |
| 1 | H10-O1-N2-C3 0°; N2-C3-C4-C5 180°; hydrogen bond O1-H···N9 1.76 Å | 0.00 |
| 2 | H10-O1-N2-C3 -180°; N2-C3-C4-C5 0° | 1.97 |
| 3 | H10-O1-N2-C3 178°; N2-C3-C4-C5 -163° | 22.05 |

### CCCC=C=CO

| conformer | shape | energy above the lowest (kJ/mol) |
| --- | --- | --- |
| 1 | C1-C2-C3-C4 -177°; C2-C3-C4-C5 -114°; C5-C6-O7-H17 0° | 0.00 |
| 2 | C1-C2-C3-C4 -179°; C2-C3-C4-C5 -118°; C5-C6-O7-H17 0° | 0.08 |
| 3 | C1-C2-C3-C4 -65°; C2-C3-C4-C5 118°; C5-C6-O7-H17 0° | 0.20 |
| 4 | C1-C2-C3-C4 -65°; C2-C3-C4-C5 117°; C5-C6-O7-H17 0° | 0.23 |